# Computed vibrations (gas phase, harmonic)

## C/C=C\c1cccc(-c2cccs2)c1, C13H12S

Frequencies (harmonic, cm-1): 31, 51, 78, 99, 138, 170, 212, 257, 290, 326, 377, 421, 465, 471, 502, 562, 605, 626, 676, 700, 706, 707, 740, 762, 809, 836, 847, 877, 915, 922, 924, 943, 990, 994, 1014, 1032, 1063, 1073, 1100, 1101, 1115, 1190, 1194, 1244, 1266, 1287, 1312, 1346, 1390, 1405, 1444, 1458, 1480, 1496, 1499, 1518, 1572, 1626, 1648, 1698, 3032, 3094, 3128, 3145, 3165, 3176, 3183, 3196, 3202, 3210, 3225, 3255
Zero-point energy: 131.0 kcal/mol
Entropy at 298.15 K (vibrations below 60 cm^-1 counted as 60): 466.8 J/(mol K)
Rotational constants (GHz): 1.138, 0.373, 0.288

## C/C=C\c1cccc(C(=O)O)c1, C10H10O2

Frequencies (harmonic, cm-1): 43, 58, 95, 141, 172, 187, 249, 299, 375, 414, 433, 465, 504, 532, 605, 640, 670, 701, 726, 742, 785, 834, 904, 945, 950, 959, 991, 1003, 1017, 1063, 1098, 1115, 1121, 1183, 1193, 1240, 1268, 1316, 1346, 1386, 1408, 1448, 1477, 1495, 1501, 1519, 1628, 1655, 1698, 1797, 3035, 3098, 3129, 3147, 3167, 3177, 3200, 3219, 3224, 3779
Zero-point energy: 110.9 kcal/mol
Entropy at 298.15 K (vibrations below 60 cm^-1 counted as 60): 434.2 J/(mol K)
Rotational constants (GHz): 1.448, 0.657, 0.468

## C/C=C\c1cccc(CC#N)c1, C11H11N

Frequencies (harmonic, cm-1): 20, 52, 78, 134, 156, 205, 213, 291, 336, 349, 417, 442, 454, 472, 544, 621, 674, 702, 730, 746, 813, 900, 928, 931, 952, 968, 970, 990, 996, 1017, 1062, 1100, 1113, 1177, 1189, 1237, 1247, 1272, 1298, 1348, 1358, 1407, 1447, 1468, 1478, 1494, 1501, 1524, 1630, 1656, 1696, 2301, 3035, 3055, 3098, 3099, 3130, 3146, 3166, 3174, 3182, 3201, 3203
Zero-point energy: 118.1 kcal/mol
Entropy at 298.15 K (vibrations below 60 cm^-1 counted as 60): 441.4 J/(mol K)
Rotational constants (GHz): 1.074, 0.845, 0.491

## C/C=C/c1cccc(CC)c1, C11H14

Frequencies (harmonic, cm-1): 17, 30, 109, 128, 143, 194, 225, 286, 306, 320, 370, 435, 456, 526, 609, 627, 708, 749, 783, 792, 830, 902, 911, 920, 967, 987, 993, 1008, 1017, 1066, 1076, 1093, 1115, 1132, 1183, 1188, 1263, 1274, 1316, 1332, 1348, 1355, 1364, 1412, 1418, 1480, 1488, 1496, 1500, 1504, 1514, 1523, 1630, 1654, 1711, 3030, 3036, 3042, 3083, 3089, 3116, 3119, 3120, 3133, 3153, 3169, 3172, 3175, 3198
Zero-point energy: 136.4 kcal/mol
Entropy at 298.15 K (vibrations below 60 cm^-1 counted as 60): 438.4 J/(mol K)
Rotational constants (GHz): 1.837, 0.612, 0.479

## C/C=C\c1cccc(CC)c1, C11H14

Frequencies (harmonic, cm-1): 27, 51, 98, 139, 168, 200, 236, 277, 324, 364, 420, 470, 474, 526, 597, 679, 713, 728, 743, 790, 819, 905, 918, 927, 949, 990, 994, 1001, 1017, 1063, 1073, 1093, 1103, 1120, 1179, 1187, 1256, 1264, 1279, 1332, 1343, 1364, 1405, 1411, 1446, 1472, 1495, 1496, 1499, 1504, 1514, 1523, 1630, 1652, 1698, 3030, 3036, 3042, 3082, 3091, 3115, 3118, 3126, 3143, 3164, 3170, 3175, 3178, 3198
Zero-point energy: 136.7 kcal/mol
Entropy at 298.15 K (vibrations below 60 cm^-1 counted as 60): 433.2 J/(mol K)
Rotational constants (GHz): 1.487, 0.830, 0.570

## C/C=C\c1cccc([N+](=O)[O-])c1, C9H9NO2

Frequencies (harmonic, cm-1): 39, 53, 97, 147, 181, 195, 268, 312, 389, 418, 441, 466, 522, 546, 661, 680, 699, 725, 768, 819, 832, 923, 937, 950, 958, 992, 1005, 1018, 1063, 1098, 1105, 1122, 1183, 1226, 1268, 1311, 1345, 1386, 1408, 1447, 1469, 1495, 1502, 1520, 1591, 1626, 1665, 1698, 3036, 3100, 3130, 3150, 3170, 3183, 3207, 3240, 3245
Zero-point energy: 103.0 kcal/mol
Entropy at 298.15 K (vibrations below 60 cm^-1 counted as 60): 428.8 J/(mol K)
Rotational constants (GHz): 1.466, 0.681, 0.481